Binding of pairs of molecules, calculated (isolated molecules, best geometry found, against the relaxed molecules far apart, ±0.1 kcal/mol):

pair                     energy gained on contact (kcal/mol)
C[C@@H](F)C1CC1 with CS  3.9
NC(=O)O with COC         10.4

21
C[C@@H](F)C1CC1 and CS, energy gained on contact 3.9 kcal/mol
C -1.027 -0.574 2.076
C 0.112 0.069 1.325
F 1.004 -0.949 0.944
C -0.326 0.816 0.109
C -0.627 2.281 0.266
C 0.599 1.839 -0.482
H -0.654 -1.135 2.930
H -1.715 0.192 2.429
H -1.572 -1.251 1.418
H 0.682 0.735 1.977
H -0.947 0.251 -0.574
H -1.450 2.689 -0.299
H -0.486 2.716 1.244
H 1.557 1.975 -0.002
H 0.604 1.954 -1.555
C 1.019 -1.735 -2.295
S -0.512 -2.548 -1.777
H 1.144 -0.787 -1.781
H 0.927 -1.560 -3.364
H 1.877 -2.374 -2.112
H -0.208 -2.605 -0.477

16
NC(=O)O and COC, energy gained on contact 10.4 kcal/mol
N -0.258 -1.967 2.503
C -0.067 -1.117 1.466
O 1.019 -0.709 1.108
O -1.227 -0.787 0.888
H 0.541 -2.278 3.016
H -1.178 -2.266 2.752
H -1.021 -0.170 0.148
C 0.173 1.954 -0.602
O -0.561 0.861 -1.133
C 0.240 0.094 -2.019
H -0.499 2.504 0.050
H 1.029 1.593 -0.031
H 0.510 2.607 -1.410
H -0.377 -0.721 -2.385
H 1.109 -0.307 -1.494
H 0.565 0.710 -2.860